Bond dissociation enthalpy by substituent, computed (isolated molecules, 298.15 K, ±0.5 kcal/mol):

{"substituent": "dimethylamino", "molecule": "CN(C)c1ccc(S(C)(=O)=O)nn1", "product": "CN(C)c1[c]cc(S(C)(=O)=O)nn1 + [H]", "bond_dissociation_enthalpy_kcal_per_mol": 109.8}
{"substituent": "vinyl", "molecule": "C=Cc1ccc(S(C)(=O)=O)nn1", "product": "C=Cc1[c]cc(S(C)(=O)=O)nn1 + [H]", "bond_dissociation_enthalpy_kcal_per_mol": 111.1}
{"substituent": "isopropyl", "molecule": "CC(C)c1ccc(S(C)(=O)=O)nn1", "product": "CC(C)c1[c]cc(S(C)(=O)=O)nn1 + [H]", "bond_dissociation_enthalpy_kcal_per_mol": 111.3}
{"substituent": "methyl", "molecule": "Cc1ccc(S(C)(=O)=O)nn1", "product": "Cc1[c]cc(S(C)(=O)=O)nn1 + [H]", "bond_dissociation_enthalpy_kcal_per_mol": 111.4}
{"substituent": "hydroxymethyl", "molecule": "CS(=O)(=O)c1ccc(CO)nn1", "product": "CS(=O)(=O)c1c[c]c(CO)nn1 + [H]", "bond_dissociation_enthalpy_kcal_per_mol": 112.3}
{"substituent": "ethynyl", "molecule": "C#Cc1ccc(S(C)(=O)=O)nn1", "product": "C#Cc1[c]cc(S(C)(=O)=O)nn1 + [H]", "bond_dissociation_enthalpy_kcal_per_mol": 112.8}
{"substituent": "bromo", "molecule": "CS(=O)(=O)c1ccc(Br)nn1", "product": "CS(=O)(=O)c1c[c]c(Br)nn1 + [H]", "bond_dissociation_enthalpy_kcal_per_mol": 113.5}
{"substituent": "trifluoromethyl", "molecule": "CS(=O)(=O)c1ccc(C(F)(F)F)nn1", "product": "CS(=O)(=O)c1c[c]c(C(F)(F)F)nn1 + [H]", "bond_dissociation_enthalpy_kcal_per_mol": 113.7}
{"substituent": "hydroxy", "molecule": "CS(=O)(=O)c1ccc(O)nn1", "product": "CS(=O)(=O)c1c[c]c(O)nn1 + [H]", "bond_dissociation_enthalpy_kcal_per_mol": 114.0}
{"substituent": "methoxycarbonyl", "molecule": "COC(=O)c1ccc(S(C)(=O)=O)nn1", "product": "COC(=O)c1[c]cc(S(C)(=O)=O)nn1 + [H]", "bond_dissociation_enthalpy_kcal_per_mol": 114.4}
{"substituent": "carbamoyl", "molecule": "CS(=O)(=O)c1ccc(C(N)=O)nn1", "product": "CS(=O)(=O)c1c[c]c(C(N)=O)nn1 + [H]", "bond_dissociation_enthalpy_kcal_per_mol": 115.2}
{"substituent": "carboxy", "molecule": "CS(=O)(=O)c1ccc(C(=O)O)nn1", "product": "CS(=O)(=O)c1c[c]c(C(=O)O)nn1 + [H]", "bond_dissociation_enthalpy_kcal_per_mol": 115.4}

{"substituent": "dimethylamino", "molecule": "CN(C)c1cnc(-c2ccccc2)cn1", "product": "CN(C)c1[c]nc(-c2ccccc2)cn1 + [H]", "bond_dissociation_enthalpy_kcal_per_mol": 103.5}
{"substituent": "vinyl", "molecule": "C=Cc1cnc(-c2ccccc2)cn1", "product": "C=Cc1[c]nc(-c2ccccc2)cn1 + [H]", "bond_dissociation_enthalpy_kcal_per_mol": 106.1}
{"substituent": "methylthio", "molecule": "CSc1cnc(-c2ccccc2)cn1", "product": "CSc1[c]nc(-c2ccccc2)cn1 + [H]", "bond_dissociation_enthalpy_kcal_per_mol": 106.6}
{"substituent": "ethyl", "molecule": "CCc1cnc(-c2ccccc2)cn1", "product": "CCc1[c]nc(-c2ccccc2)cn1 + [H]", "bond_dissociation_enthalpy_kcal_per_mol": 106.6}
{"substituent": "aminomethyl", "molecule": "NCc1cnc(-c2ccccc2)cn1", "product": "NCc1[c]nc(-c2ccccc2)cn1 + [H]", "bond_dissociation_enthalpy_kcal_per_mol": 106.8}
{"substituent": "H", "molecule": "c1ccc(-c2cnccn2)cc1", "product": "[c]1cncc(-c2ccccc2)n1 + [H]", "bond_dissociation_enthalpy_kcal_per_mol": 107.0}
{"substituent": "acetoxy", "molecule": "CC(=O)Oc1cnc(-c2ccccc2)cn1", "product": "CC(=O)Oc1[c]nc(-c2ccccc2)cn1 + [H]", "bond_dissociation_enthalpy_kcal_per_mol": 107.7}
{"substituent": "trifluoromethyl", "molecule": "FC(F)(F)c1cnc(-c2ccccc2)cn1", "product": "FC(F)(F)c1[c]nc(-c2ccccc2)cn1 + [H]", "bond_dissociation_enthalpy_kcal_per_mol": 108.2}
{"substituent": "cyano", "molecule": "N#Cc1cnc(-c2ccccc2)cn1", "product": "N#Cc1[c]nc(-c2ccccc2)cn1 + [H]", "bond_dissociation_enthalpy_kcal_per_mol": 108.2}
{"substituent": "formyl", "molecule": "O=Cc1cnc(-c2ccccc2)cn1", "product": "O=Cc1[c]nc(-c2ccccc2)cn1 + [H]", "bond_dissociation_enthalpy_kcal_per_mol": 108.7}
{"substituent": "acetyl", "molecule": "CC(=O)c1cnc(-c2ccccc2)cn1", "product": "CC(=O)c1[c]nc(-c2ccccc2)cn1 + [H]", "bond_dissociation_enthalpy_kcal_per_mol": 108.7}
{"substituent": "nitro", "molecule": "O=[N+]([O-])c1cnc(-c2ccccc2)cn1", "product": "O=[N+]([O-])c1[c]nc(-c2ccccc2)cn1 + [H]", "bond_dissociation_enthalpy_kcal_per_mol": 109.0}

{"substituent": "isopropenyl", "molecule": "C=C(C)C(=O)CCC(=O)Cl", "product": "C=C(C)C(=O)C[CH]C(=O)Cl + [H]", "bond_dissociation_enthalpy_kcal_per_mol": 94.2}
{"substituent": "H", "molecule": "O=CCCC(=O)Cl", "product": "O=CC[CH]C(=O)Cl + [H]", "bond_dissociation_enthalpy_kcal_per_mol": 94.4}
{"substituent": "methyl", "molecule": "CC(=O)CCC(=O)Cl", "product": "CC(=O)C[CH]C(=O)Cl + [H]", "bond_dissociation_enthalpy_kcal_per_mol": 94.5}
{"substituent": "hydroxy", "molecule": "O=C(O)CCC(=O)Cl", "product": "O=C(Cl)[CH]CC(=O)O + [H]", "bond_dissociation_enthalpy_kcal_per_mol": 94.6}
{"substituent": "aminomethyl", "molecule": "NCC(=O)CCC(=O)Cl", "product": "NCC(=O)C[CH]C(=O)Cl + [H]", "bond_dissociation_enthalpy_kcal_per_mol": 94.8}
{"substituent": "formyl", "molecule": "O=CC(=O)CCC(=O)Cl", "product": "O=CC(=O)C[CH]C(=O)Cl + [H]", "bond_dissociation_enthalpy_kcal_per_mol": 95.0}
{"substituent": "oxiranyl", "molecule": "O=C(Cl)CCC(=O)C1CO1", "product": "O=C(Cl)[CH]CC(=O)C1CO1 + [H]", "bond_dissociation_enthalpy_kcal_per_mol": 95.5}